Proton affinities (computed, isolated molecules, 298.15 K, ±0.5 kcal/mol)

CC(=O)OC(C)C

ion formed: atom | proton affinity (kcal/mol)
CC(=[OH+])OC(C)C: O | 201.2
CC(=O)[OH+]C(C)C: O | 183.2

CCCOC(=O)c1cccc(C(C)=O)c1

CCCOC(=O)c1cccc(C(C)=[OH+])c1: O | 204.7
CCCOC(=[OH+])c1cccc(C(C)=O)c1: O | 204.4
CCC[OH+]C(=O)c1cccc(C(C)=O)c1: O | 184.1